# C54 fullerenes with a closed shell (machine-learned potential, ±0.17 eV), computed

cage         pairs of pentagons that share an edge  roundness (shortest over longest axis)  energy above the lowest C54 cage with a closed shell (eV)
C54 no. 434  8                                      0.69                                    3.66
C54 no. 224  10                                     0.73                                    4.99
C54 no. 347  7                                      0.76                                    2.62
C54 no. 493  7                                      0.81                                    2.73
C54 no. 433  9                                      0.67                                    4.97
C54 no. 331  8                                      0.78                                    3.59
C54 no. 340  9                                      0.82                                    3.98
C54 no. 103  10                                     0.68                                    5.08
C54 no. 440  8                                      0.73                                    4.16
C54 no. 367  9                                      0.76                                    4.32
C54 no. 452  8                                      0.80                                    2.85
C54 no. 256  8                                      0.81                                    2.69